Calculated heats of reaction (isolated molecules, 298.15 K, from a machine-learned potential, ±0.6 kcal/mol):

| reaction | type | heat of reaction (kcal/mol) | Gibbs energy of reaction (kcal/mol) | log10 K |
| --- | --- | --- | --- | --- |
| O=[N+]([O-])CC=CCO + methane (C) = C=CC[N+](=O)[O-] + ethanol (CCO) | exchange of groups with methane | 4.8 | 1.6 | -1.1 |
| O=[N+]([O-])CC=CCO + hydrogen ([H][H]) = O=[N+]([O-])CCCCO | hydrogenation of the C=C bond | -31.0 | -22.2 | 16.3 |
| O=[N+]([O-])CC=CCO + hydrogen chloride (Cl) = O=[N+]([O-])CCC(Cl)CO | addition of hydrogen chloride to the C=C bond | -17.5 | -7.2 | 5.3 |
| O=[N+]([O-])CC=CCO + 1,3-butadiene (C=CC=C) = O=[N+]([O-])CC1CC=CCC1CO | Diels-Alder reaction with 1,3-butadiene | -40.9 | -26.8 | 19.7 |
| O=[N+]([O-])CC=CF + chlorine (ClCl) = O=[N+]([O-])C(Cl)C=CF + hydrogen chloride (Cl) | chlorination of a saturated carbon | -23.7 | -23.0 | 16.9 |
| O=[N+]([O-])CC=CF + bromine (BrBr) = O=[N+]([O-])CC(Br)C(F)Br | addition of bromine to the C=C bond | -25.8 | -14.1 | 10.3 |
| O=[N+]([O-])CC=CF + 3 hydrogen ([H][H]) = NCC=CF + 2 water (O) | reduction of the nitro group with hydrogen | -104.3 | -100.9 | 74.0 |
| O=[N+]([O-])CC=CF + hydrogen bromide (Br) = O=[N+]([O-])CC(Br)CF | addition of hydrogen bromide to the C=C bond | -15.9 | -4.9 | 3.6 |